One bond to hydrogen stretched or pressed, computed positions (Å) and forces (eV/Å, ±0.009). Atoms in the order of the SMILES, hydrogens last

molecule	bond	relaxed length (Å)	length (Å)	force on H, away from its neighbour (eV/Å)	energy above the relaxed shape (eV)
N#Cc1ccc(/C=C/C=C/C=C/CCl)cc1	C4–H17	1.080	1.189	-2.810	0.168
C[Si](C)(C)/C=C(/O)CC#N	C3–H15	1.090	1.200	-2.638	0.160
C[S@@](=O)/C=C/C=C\C=C/CF	C1–H13	1.088	1.414	-4.545	1.005

N#Cc1ccc(/C=C/C=C/C=C/CCl)cc1:

atom	x (Å)	y (Å)	z (Å)	Fx (eV/Å)	Fy (eV/Å)	Fz (eV/Å)
N1	-1.611	-3.694	-6.494	-0.008	-0.015	-0.046
C2	-1.419	-3.251	-5.441	0.009	0.013	0.048
C3	-1.183	-2.706	-4.137	0.013	-0.003	-0.097
C4	-0.430	-1.536	-3.992	0.980	1.206	-2.116
C5	-0.205	-1.010	-2.734	0.051	0.074	-0.046
C6	-0.722	-1.633	-1.588	0.001	-0.006	-0.016
C7	-0.524	-1.111	-0.239	-0.013	-0.010	-0.012
C8	0.055	0.060	0.090	0.015	0.017	0.016
C9	0.196	0.509	1.452	-0.027	-0.031	-0.008
C10	0.754	1.687	1.798	0.022	0.026	-0.012
C11	0.881	2.134	3.166	0.003	0.013	0.006
C12	1.426	3.308	3.519	0.003	0.004	-0.021
C13	1.525	3.760	4.928	-0.009	0.004	0.037
Cl14	3.246	3.923	5.427	-0.011	0.000	-0.011
C15	-1.464	-2.809	-1.752	0.000	-0.002	-0.025
C16	-1.699	-3.343	-3.009	0.015	0.019	0.019
H17	0.012	-1.001	-4.957	-1.048	-1.273	2.276
H18	0.384	-0.109	-2.642	-0.009	-0.014	0.006
H19	-0.902	-1.735	0.564	0.004	0.004	-0.010
H20	0.432	0.723	-0.681	-0.001	-0.003	-0.001
H21	-0.179	-0.147	2.232	0.002	0.000	-0.002
H22	1.129	2.346	1.022	-0.004	-0.009	0.013
H23	0.505	1.471	3.939	-0.002	-0.002	0.000
H24	1.821	3.974	2.760	-0.005	-0.005	0.007
H25	1.066	3.050	5.610	0.009	0.013	-0.012
H26	1.086	4.743	5.076	0.012	-0.019	-0.004
H27	-1.864	-3.305	-0.879	-0.010	-0.007	0.020
H28	-2.277	-4.249	-3.122	0.006	0.006	-0.007

C[Si](C)(C)/C=C(/O)CC#N:

atom	x (Å)	y (Å)	z (Å)	Fx (eV/Å)	Fy (eV/Å)	Fz (eV/Å)
C1	0.612	0.046	-2.159	-0.021	-0.023	0.008
Si2	0.307	-0.837	-0.538	-0.016	-0.017	0.088
C3	0.010	-2.647	-0.876	-0.395	-1.171	2.017
C4	1.793	-0.644	0.577	0.010	0.012	0.022
C5	-1.237	-0.195	0.290	0.021	0.014	-0.013
C6	-1.443	1.024	0.801	-0.001	0.000	-0.005
O7	-2.576	1.433	1.435	-0.026	-0.022	0.012
C8	-0.462	2.163	0.763	0.031	-0.016	0.001
C9	0.092	2.447	2.090	-0.012	0.007	-0.017
N10	0.546	2.661	3.131	0.008	-0.003	0.009
H11	-0.242	-0.076	-2.828	0.008	0.006	-0.006
H12	1.492	-0.363	-2.657	0.007	-0.005	-0.009
H13	0.778	1.116	-2.029	0.001	0.005	0.002
H14	-0.853	-2.789	-1.529	-0.026	-0.057	0.077
H15	-0.194	-3.250	0.141	0.446	1.319	-2.241
H16	0.874	-3.100	-1.364	-0.013	-0.059	0.078
H17	2.685	-1.049	0.096	-0.006	0.001	0.002
H18	1.643	-1.182	1.514	-0.002	0.007	-0.018
H19	2.001	0.397	0.832	0.000	-0.015	-0.008
H20	-2.065	-0.894	0.396	-0.012	-0.019	0.005
H21	-3.173	0.684	1.516	0.016	0.022	-0.007
H22	0.360	1.939	0.087	-0.015	0.008	0.006
H23	-0.968	3.058	0.402	-0.004	0.007	0.000

C[S@@](=O)/C=C/C=C\C=C/CF:

atom	x (Å)	y (Å)	z (Å)	Fx (eV/Å)	Fy (eV/Å)	Fz (eV/Å)
C1	2.412	3.324	-1.954	-0.208	-0.197	3.823
S2	2.077	1.659	-2.549	0.094	0.132	0.386
O3	2.971	0.747	-1.802	-0.044	-0.032	-0.098
C4	0.464	1.518	-1.833	-0.059	-0.014	-0.053
C5	0.231	0.552	-0.936	-0.019	-0.001	0.002
C6	-1.073	0.317	-0.350	0.039	0.027	-0.009
C7	-1.371	-0.647	0.547	-0.004	-0.017	0.009
C8	-0.437	-1.631	1.060	-0.001	-0.016	0.005
C9	-0.712	-2.580	1.970	-0.008	-0.005	0.006
C10	-2.017	-2.795	2.654	0.010	-0.011	0.020
F11	-2.466	-4.089	2.400	0.012	0.009	0.006
H12	1.678	4.011	-2.370	-0.072	0.044	0.221
H13	2.361	3.312	-0.541	0.192	0.056	-4.541
H14	3.409	3.585	-2.302	0.050	0.016	0.263
H15	-0.299	2.185	-2.218	0.027	-0.006	0.005
H16	1.077	-0.063	-0.652	0.009	-0.012	-0.004
H17	-1.869	0.978	-0.670	-0.012	0.006	-0.003
H18	-2.394	-0.696	0.896	0.010	0.004	-0.004
H19	0.572	-1.604	0.669	-0.004	0.004	0.001
H20	0.073	-3.269	2.255	-0.010	0.007	-0.004
H21	-2.791	-2.110	2.320	-0.008	0.005	-0.005
H22	-1.909	-2.706	3.736	0.003	0.002	-0.025